# Computed conformers (isolated molecules, atoms numbered as in the SMILES, hydrogens last, from a machine-learned potential, ±0.1 kcal/mol)

## O=CC/C=C/c1cccc(Br)c1

{"conformer": "1", "shape": "O1-C2-C3-C4 -5°; C2-C3-C4-C5 -129°; C4-C5-C6-C7 -17°", "energy_above_the_lowest_kcal_per_mol": 0.00}
{"conformer": "2", "shape": "O1-C2-C3-C4 5°; C2-C3-C4-C5 128°; C4-C5-C6-C7 -164°", "energy_above_the_lowest_kcal_per_mol": 0.10}
{"conformer": "3", "shape": "O1-C2-C3-C4 -119°; C2-C3-C4-C5 -108°; C4-C5-C6-C7 167°", "energy_above_the_lowest_kcal_per_mol": 0.23}
{"conformer": "4", "shape": "O1-C2-C3-C4 -120°; C2-C3-C4-C5 -108°; C4-C5-C6-C7 -166°", "energy_above_the_lowest_kcal_per_mol": 0.29}
{"conformer": "5", "shape": "O1-C2-C3-C4 -130°; C2-C3-C4-C5 116°; C4-C5-C6-C7 13°", "energy_above_the_lowest_kcal_per_mol": 0.69}

## O=CC/C=C\c1cccc(C(F)(F)F)c1

{"conformer": "1", "shape": "O1-C2-C3-C4 -114°; C2-C3-C4-C5 103°; C4-C5-C6-C7 -38°; C9-C10-C11-F12 131°", "energy_above_the_lowest_kcal_per_mol": 0.00}
{"conformer": "2", "shape": "O1-C2-C3-C4 9°; C2-C3-C4-C5 -103°; C4-C5-C6-C7 -135°; C9-C10-C11-F12 2°", "energy_above_the_lowest_kcal_per_mol": 0.22}
{"conformer": "3", "shape": "O1-C2-C3-C4 13°; C2-C3-C4-C5 -103°; C4-C5-C6-C7 47°; C9-C10-C11-F12 31°", "energy_above_the_lowest_kcal_per_mol": 0.30}
{"conformer": "4", "shape": "O1-C2-C3-C4 -12°; C2-C3-C4-C5 103°; C4-C5-C6-C7 -48°; C9-C10-C11-F12 18°", "energy_above_the_lowest_kcal_per_mol": 0.35}
{"conformer": "5", "shape": "O1-C2-C3-C4 113°; C2-C3-C4-C5 -102°; C4-C5-C6-C7 -144°; C9-C10-C11-F12 -21°", "energy_above_the_lowest_kcal_per_mol": 0.42}

## O=CC/C=C/c1cccc(Cl)c1

{"conformer": "1", "shape": "O1-C2-C3-C4 5°; C2-C3-C4-C5 129°; C4-C5-C6-C7 17°", "energy_above_the_lowest_kcal_per_mol": 0.00}
{"conformer": "2", "shape": "O1-C2-C3-C4 -5°; C2-C3-C4-C5 -128°; C4-C5-C6-C7 164°", "energy_above_the_lowest_kcal_per_mol": 0.08}
{"conformer": "3", "shape": "O1-C2-C3-C4 -116°; C2-C3-C4-C5 -109°; C4-C5-C6-C7 -175°", "energy_above_the_lowest_kcal_per_mol": 0.23}
{"conformer": "4", "shape": "O1-C2-C3-C4 130°; C2-C3-C4-C5 -116°; C4-C5-C6-C7 -11°", "energy_above_the_lowest_kcal_per_mol": 0.67}
{"conformer": "5", "shape": "O1-C2-C3-C4 117°; C2-C3-C4-C5 -24°; C4-C5-C6-C7 -168°", "energy_above_the_lowest_kcal_per_mol": 1.02}